Computed isomers of C11H10N4O3S (isolated molecules, 298.15 K, machine-learned potential, ±3 kJ/mol)

isomer: relative enthalpy (kJ/mol)
- CC(=O)Nc1snnc1OC(=O)c1cncc(C)c1: 0.0
- C=C(O)c1nsnc1OCNC(=O)c1cccnc1: 10.6
- CC(=O)c1nnc(CC(=O)n2cnc3c2CCS3)o1: 76.4
- O=S(=O)(Nc1cncc(O)c1)c1ncnc2c1CC2: 144.1
- CCOC#Cc1ncnc2c(S(N)(=O)=O)cncc12: 222.4
- C[C@](NO)(C(=O)c1ccccc1)C(=O)c1nnsn1: 236.1